**Reaction enthalpies from bond strengths, computed (isolated molecules, 298.15 K, bond dissociation enthalpies in kcal/mol, machine-learned potential, ±0.5 kcal/mol)**

CC(=O)C=CC(=O)CC(N)=O + N -> NC(=O)CC(N)=O + C=CC(C)=O: ΔH -9.3 kcal/mol
  broken: C-C in CC(=O)C=CC(=O)CC(N)=O 95.3, N-H in N 107.2
  formed: C-N in NC(=O)CC(N)=O 101.3, C-H in C=CC(C)=O 110.5

CC(=O)C=CC(=O)Cc1ccc(F)cc1 + Cl -> CC(=O)C=CC(=O)Cc1ccc(F)cc1Cl + [H][H]: ΔH 15.3 kcal/mol
  broken: C-H in CC(=O)C=CC(=O)Cc1ccc(F)cc1 112.9, Cl-H in Cl 103.0
  formed: C-Cl in CC(=O)C=CC(=O)Cc1ccc(F)cc1Cl 96.5, H-H in [H][H] 104.1

CC(=O)C=CC(C)=O + CCl -> CC + CC(=O)C=CC(=O)Cl: ΔH -4.0 kcal/mol
  broken: C-C in CC(=O)C=CC(C)=O 85.8, C-Cl in CCl 83.6
  formed: C-C in CC 90.0, C-Cl in CC(=O)C=CC(=O)Cl 83.4

CC(=O)C=C[Si](C)(C)C + Br -> CC(=O)Br + C=C[Si](C)(C)C: ΔH 3.5 kcal/mol
  broken: C-C in CC(=O)C=C[Si](C)(C)C 92.6, Br-H in Br 87.2
  formed: C-Br in CC(=O)Br 69.3, C-H in C=C[Si](C)(C)C 107.0